Conformers, calculated (isolated molecules, atoms numbered as in the SMILES, hydrogens last, ±0.4 kJ/mol):

**CC(C)COCCN**

conformer	shape	energy above the lowest (kJ/mol)
1	C1-C2-C4-O5 176°; C2-C4-O5-C6 -180°; C4-O5-C6-C7 -178°; O5-C6-C7-N8 64°; C6-C7-N8-H22 -176°	0.0
2	C1-C2-C4-O5 -176°; C2-C4-O5-C6 178°; C4-O5-C6-C7 -178°; O5-C6-C7-N8 61°; C6-C7-N8-H22 -54°	0.9
3	C1-C2-C4-O5 62°; C2-C4-O5-C6 179°; C4-O5-C6-C7 177°; O5-C6-C7-N8 -64°; C6-C7-N8-H22 59°	1.3
4	C1-C2-C4-O5 -174°; C2-C4-O5-C6 -70°; C4-O5-C6-C7 179°; O5-C6-C7-N8 -63°; C6-C7-N8-H22 62°	3.2
5	C1-C2-C4-O5 -56°; C2-C4-O5-C6 -70°; C4-O5-C6-C7 -166°; O5-C6-C7-N8 64°; C6-C7-N8-H22 -177°	3.4

**CC(C)COCCO**

conformer	shape	energy above the lowest (kJ/mol)
1	C1-C2-C4-O5 -176°; C2-C4-O5-C6 -177°; C4-O5-C6-C7 -173°; O5-C6-C7-O8 61°; C6-C7-O8-H22 -51°	0.0
2	C1-C2-C4-O5 61°; C2-C4-O5-C6 180°; C4-O5-C6-C7 -177°; O5-C6-C7-O8 61°; C6-C7-O8-H22 -51°	1.6
3	C1-C2-C4-O5 178°; C2-C4-O5-C6 70°; C4-O5-C6-C7 165°; O5-C6-C7-O8 -60°; C6-C7-O8-H22 50°	2.9
4	C1-C2-C4-O5 -61°; C2-C4-O5-C6 179°; C4-O5-C6-C7 -79°; O5-C6-C7-O8 -54°; C6-C7-O8-H22 41°; hydrogen bond O8-H···O5 2.27 Å	4.9
5	C1-C2-C4-O5 -177°; C2-C4-O5-C6 179°; C4-O5-C6-C7 -83°; O5-C6-C7-O8 -57°; C6-C7-O8-H22 43°	5.5